# Geometry and vibrations of CC#C[C@@H](F)Cc1ccc(C#N)cc1, C12H10FN (computed, isolated molecules, Å, at the energy minimum)

24
CC#C[C@@H](F)Cc1ccc(C#N)cc1 C12H10FN
C 0.34 1.31 2.32
H -0.98 1.42 -2.03
H 0.31 -3.64 -2.68
N 3.52 0.93 3.74
H 1.27 -3.09 -1.30
H -2.13 2.03 -0.84
H 1.24 0.82 -1.41
C -0.34 1.20 -0.00
H 0.09 1.44 3.36
F -2.93 -0.22 0.05
H -2.94 0.00 -1.93
C 1.66 1.06 1.94
C 0.26 -3.33 -1.64
C 0.99 0.96 -0.37
H -0.11 -4.17 -1.05
C -2.21 -0.07 -1.13
C -1.42 1.23 -1.05
C 2.69 0.99 2.94
C -1.36 -1.24 -1.33
C -0.62 -2.18 -1.48
C 1.99 0.89 0.59
H -1.67 1.56 1.63
H 3.01 0.71 0.31
C -0.65 1.38 1.34

Harmonic vibrations (cm^-1): 25, 27, 37, 69, 89, 125, 147, 161, 259, 275, 319, 343, 403, 408, 413, 456, 529, 549, 552, 634, 656, 680, 740, 800, 831, 853, 876, 919, 975, 985, 990, 1042, 1054, 1059, 1059, 1129, 1166, 1200, 1220, 1226, 1241, 1307, 1321, 1349, 1373, 1398, 1419, 1445, 1479, 1490, 1491, 1550, 1613, 1662, 2280, 2322, 3052, 3056, 3073, 3110, 3128, 3130, 3185, 3197, 3208, 3213
Zero-point energy: 116.3 kcal/mol
Entropy at 298.15 K (vibrations below 60 cm^-1 counted as 60): 491.5 J/(mol K)
Rotational constants (GHz): 1.047, 0.408, 0.338